# Calculated isomers (gas phase, 298.15 K, from a machine-learned potential, ±0.011 eV)

## C12H17NOS

| isomer | relative enthalpy (eV) |
| --- | --- |
| CCc1cc(O[C@H]2C[C@@H](SC)C2)ccn1 | 0.001 |
| CCc1cc(O[C@H]2C[C@H](SC)C2)ccn1 | 0.000 |

## C5H9FOS

| isomer | relative enthalpy (eV) |
| --- | --- |
| CS/C=C/[C@@H](O)CF | 0.021 |
| CS/C=C\[C@@H](O)CF | 0.000 |

## C14H22F3N3O2S2

| isomer | relative enthalpy (eV) |
| --- | --- |
| CC1([C@@H](CCO)CCO[C@](F)(Sc2nnns2)C(F)F)CCCC1 | 0.037 |
| CC1([C@@H](CCO)CCO[C@@](F)(Sc2nnns2)C(F)F)CCCC1 | 0.000 |